Calculated geometry and vibrations of C=C(C)C[C@H](F)c1ccncc1, C10H12FN (gas phase, Å, at the energy minimum)

Vibrational wavenumbers, cm⁻¹: 26, 33, 62, 125, 168, 178, 209, 295, 331, 382, 388, 417, 479, 517, 578, 613, 676, 717, 758, 800, 829, 853, 887, 925, 966, 980, 998, 1004, 1008, 1032, 1052, 1078, 1086, 1091, 1110, 1192, 1232, 1244, 1268, 1295, 1332, 1355, 1372, 1400, 1419, 1446, 1453, 1485, 1493, 1503, 1533, 1614, 1652, 1708, 3028, 3041, 3069, 3087, 3103, 3130, 3144, 3172, 3176, 3190, 3210, 3234
Zero-point energy: 5.408 eV
Entropy at 298.15 K (vibrations below 60 cm^-1 counted as 60): 443.9 J/(mol K)
Rotational constants (GHz): 1.386, 0.689, 0.550

24
C=C(C)C[C@H](F)c1ccncc1
C 1.3083 -0.3203 1.9195
C 0.8946 -1.2627 1.0710
C 0.1108 -2.4586 1.5269
C 1.1924 -1.1729 -0.4001
C -0.0296 -0.8153 -1.2419
F 0.3323 -0.9551 -2.5786
C -0.5032 0.5876 -1.0027
C 0.0627 1.6618 -1.6799
C -0.3756 2.9452 -1.3806
N -1.3135 3.2201 -0.4697
C -1.8487 2.1802 0.1728
C -1.4840 0.8592 -0.0572
H 1.8711 0.5365 1.5752
H 1.0909 -0.3829 2.9769
H 0.6271 -3.3814 1.2579
H -0.8720 -2.4973 1.0529
H -0.0347 -2.4449 2.6045
H 1.9607 -0.4230 -0.5890
H 1.5588 -2.1344 -0.7668
H -0.8441 -1.5182 -1.0621
H 0.8191 1.5025 -2.4345
H 0.0459 3.7976 -1.8975
H -2.6097 2.4148 0.9057
H -1.9598 0.0615 0.4974